Bond strengths of CN1CCCC1=O (computed, isolated molecules, 298.15 K, machine-learned potential, ±0.4 kcal/mol)

{"bond": "C-H", "radicals_formed": "CN1[CH]CCC1=O + [H] (hydrogen atom)", "bond_dissociation_enthalpy_kcal_per_mol": 92.4}
{"bond": "C-H", "radicals_formed": "[CH2]N1CCCC1=O + [H] (hydrogen atom)", "bond_dissociation_enthalpy_kcal_per_mol": 93.1}
{"bond": "C-N", "radicals_formed": "[CH3] (methyl radical) + O=C1CCC[N]1", "bond_dissociation_enthalpy_kcal_per_mol": 93.9}
{"bond": "C-H", "radicals_formed": "CN1CC[CH]C1=O + [H] (hydrogen atom)", "bond_dissociation_enthalpy_kcal_per_mol": 95.1}
{"bond": "C-H", "radicals_formed": "CN1C[CH]CC1=O + [H] (hydrogen atom)", "bond_dissociation_enthalpy_kcal_per_mol": 98.0}